**Geometry and vibrations (computed, gas phase, Å, at the energy minimum)**

N#Cc1ccc([C@H]2CC[C@H]([N+](=O)[O-])C2=O)cc1, C12H10N2O3

27
N#Cc1ccc([C@H]2CC[C@H]([N+](=O)[O-])C2=O)cc1
N -5.50 -0.92 -2.84
C -4.48 -0.67 -2.34
C -3.22 -0.37 -1.73
C -2.04 -0.52 -2.46
C -0.82 -0.23 -1.86
C -0.77 0.21 -0.54
C 0.57 0.52 0.08
C 0.62 1.04 1.51
C 2.09 0.85 1.92
C 2.42 -0.53 1.36
N 3.85 -0.69 0.97
O 4.46 -1.63 1.44
O 4.29 0.14 0.19
C 1.53 -0.67 0.11
O 1.61 -1.58 -0.67
C -1.95 0.37 0.18
C -3.18 0.08 -0.41
H -2.08 -0.87 -3.48
H 0.09 -0.36 -2.42
H 1.09 1.24 -0.56
H 0.30 2.07 1.60
H -0.02 0.43 2.16
H 2.25 0.92 2.99
H 2.71 1.59 1.41
H 2.20 -1.34 2.06
H -1.94 0.72 1.20
H -4.10 0.20 0.14

Vibrational wavenumbers, cm⁻¹: 21, 35, 46, 58, 94, 133, 159, 175, 223, 256, 280, 327, 388, 407, 414, 452, 496, 538, 549, 559, 568, 642, 655, 687, 736, 750, 789, 805, 848, 854, 879, 910, 928, 973, 976, 990, 1009, 1039, 1043, 1103, 1132, 1149, 1176, 1189, 1204, 1223, 1234, 1278, 1291, 1308, 1313, 1325, 1342, 1356, 1377, 1399, 1441, 1501, 1513, 1551, 1610, 1617, 1662, 1820, 2282, 2996, 3052, 3078, 3118, 3126, 3144, 3198, 3201, 3213, 3215
Zero-point energy: 534.9 kJ/mol
Entropy at 298.15 K (vibrations below 60 cm^-1 counted as 60): 507.5 J/(mol K)
Rotational constants (GHz): 1.543, 0.204, 0.190

N#Cc1ccc([C@H]2CC[C@@H]([N+](=O)[O-])C2=O)cc1, C12H10N2O3

27
N#Cc1ccc([C@H]2CC[C@@H]([N+](=O)[O-])C2=O)cc1
N 5.77 -1.87 -0.54
C 4.65 -1.64 -0.41
C 3.25 -1.35 -0.26
C 2.79 -0.04 -0.39
C 1.44 0.23 -0.25
C 0.53 -0.80 0.03
C -0.93 -0.49 0.19
C -1.30 0.39 1.39
C -2.66 1.00 1.01
C -2.59 1.24 -0.50
N -2.08 2.61 -0.79
O -0.94 2.86 -0.40
O -2.81 3.39 -1.38
C -1.53 0.24 -1.01
O -1.25 0.09 -2.16
C 1.00 -2.10 0.15
C 2.35 -2.39 0.01
H 3.49 0.75 -0.61
H 1.08 1.25 -0.36
H -1.49 -1.43 0.26
H -0.56 1.18 1.51
H -1.35 -0.17 2.31
H -3.46 0.28 1.19
H -2.90 1.90 1.56
H -3.53 1.16 -1.03
H 0.31 -2.90 0.36
H 2.72 -3.40 0.11

Vibrational wavenumbers, cm⁻¹: 25, 36, 41, 58, 102, 136, 148, 177, 217, 273, 277, 287, 387, 407, 417, 474, 502, 541, 552, 564, 602, 641, 653, 687, 741, 750, 771, 838, 850, 850, 861, 909, 921, 961, 975, 989, 999, 1041, 1061, 1085, 1123, 1136, 1181, 1201, 1205, 1215, 1224, 1270, 1290, 1300, 1320, 1333, 1344, 1351, 1373, 1401, 1447, 1487, 1504, 1550, 1610, 1614, 1662, 1816, 2282, 3015, 3066, 3084, 3125, 3139, 3157, 3183, 3184, 3210, 3211
Zero-point energy: 534.9 kJ/mol
Entropy at 298.15 K (vibrations below 60 cm^-1 counted as 60): 506.9 J/(mol K)
Rotational constants (GHz): 1.216, 0.236, 0.221